# Computed isomers (isolated molecules, 298.15 K)

## C8H11N3O2S (±0.2 kcal/mol)

isomer,relative enthalpy (kcal/mol)
O/N=C/[C@@H](C[C@@H]1CCO1)c1ncns1,0.0
O/N=C\[C@@H](C[C@@H]1CCO1)c1ncns1,0.3
O/N=C/[C@@H](C[C@H]1CCO1)c1ncns1,0.6
O/N=C\[C@@H](C[C@H]1CCO1)c1ncns1,0.9

## C9H15N3O3S2 (±0.7 kcal/mol)

isomer,relative enthalpy (kcal/mol)
CCO[C@@H]1CCC[C@H]1S(=O)(=O)Nc1ncsn1,0.0
C#C[C@@H]1CCSC[C@@](NO)(/C(=N/O)NO)[C@@H]1S,140.9

## C6H11NO3 (±0.2 kcal/mol)

isomer,relative enthalpy (kcal/mol)
COC(=O)C/N=C/CCO,0.0
COC(=O)C/N=C\CCO,3.4

## C13H14OS (±0.7 kcal/mol)

isomer,relative enthalpy (kcal/mol)
OCCc1cccc(Cc2cccs2)c1,0.0
OCCc1ccc(Cc2ccccc2)s1,0.4
Cc1ccc(COCc2cccs2)cc1,9.3
C=C[C@@H](S/C=C/C=O)c1ccc(C)cc1,25.5
O=C(Cc1ccccc1)[C@@]12CC[C@@H]1SC2,26.9
CC#CCC(=O)SCc1ccc(C)cc1,27.3
C[S@@](=O)/C=C/C=C/C=C/c1ccccc1,41.4
C#CCCOC(=S)CCc1ccccc1,42.7

## C13H20N4 (±0.3 kcal/mol)

isomer,relative enthalpy (kcal/mol)
Cc1ncccc1/N=N/[C@@H]1C[C@@H](C)CCCN1,0.0
Cc1ncccc1/N=N/[C@@H]1C[C@H](C)CCCN1,1.1

## C20H32N2 (±0.3 kcal/mol)

isomer,relative enthalpy (kcal/mol)
c1ccc(CCC[C@@H]2CCC[C@H](NC3CCCCC3)C2)nc1,0.0
c1ccc(CCC[C@@H]2CCC[C@@H](NC3CCCCC3)C2)nc1,0.8

## C9H15N5O4S (±0.8 kcal/mol)

isomer,relative enthalpy (kcal/mol)
CS(=O)(=O)[C@@H]1COCC[C@]1(N)NC(=O)c1ncn[nH]1,0.0
CN[C@@H]1C[C@@H](NS(=O)(=O)c2cnncn2)C[C@H](O)O1,45.1
NC(=O)OC[C@@H]1[C@@H](OCc2nnon2)[C@H](S)C[C@@H]1N,50.3
O=S(=O)(Nc1nnon1)[C@@H]1CCC[C@@H]2NCOC[C@H]21,71.4
CC(=O)N[C@@]1([C@@H](C)c2nnno2)OCC[C@H](NO)S1,76.7

## C12H13F3O (±0.7 kcal/mol)

isomer,relative enthalpy (kcal/mol)
CC(C)CC(=O)c1cccc(C(F)(F)F)c1,0.0
FC(F)(F)[C@@H]1CO[C@@H](Cc2ccccc2)C1,6.5
FC(F)(F)O[C@@H]1CC[C@H]1Cc1ccccc1,18.0
C=CCC[C@@H](O)c1ccc(C(F)(F)F)cc1,18.3
OCC/C=C/Cc1ccc(C(F)(F)F)cc1,18.8
FC(F)(F)Oc1cccc(CC2CCC2)c1,22.8
O[C@@H](CC1CC1)c1ccc(C(F)(F)F)cc1,24.3
FC(F)(F)c1ccc(CCC[C@@H]2CO2)cc1,29.3